Calculated positions (Å), displacements from the relaxed shape (Å), forces (eV/Å, ±0.009) and work on the way back, half of force times distance (eV), distorted molecules. Atoms in the order of the SMILES, hydrogens last

## O=C1NC(=O)[C@@H](Oc2ccccc2)[C@@H]1F

| atom | x (Å) | y (Å) | z (Å) | dx (Å) | dy (Å) | dz (Å) | Fx (eV/Å) | Fy (eV/Å) | Fz (eV/Å) | work (eV) |
| --- | --- | --- | --- | --- | --- | --- | --- | --- | --- | --- |
| O1 | -0.107 | 0.841 | 4.865 | 0.000 | 0.073 | 0.072 | -0.042 | -3.177 | -5.631 | 0.319 |
| C2 | -0.067 | 0.294 | 3.690 | -0.152 | -0.097 | 0.018 | 3.643 | 3.714 | 6.614 | 0.397 |
| N3 | 1.205 | -0.147 | 3.105 | -0.069 | -0.033 | -0.063 | 1.113 | 2.194 | 20.267 | 0.713 |
| C4 | 1.288 | -0.336 | 1.984 | 0.018 | 0.001 | 0.183 | 2.514 | -3.943 | -22.218 | 2.012 |
| O5 | 2.156 | -0.869 | 1.146 | 0.006 | -0.013 | -0.026 | -2.427 | 1.910 | 4.093 | 0.073 |
| C6 | 0.015 | 0.249 | 1.354 | 0.072 | 0.022 | 0.081 | -2.441 | 1.355 | -3.605 | 0.219 |
| O7 | -0.672 | -0.593 | 0.289 | 0.004 | -0.013 | -0.027 | 0.568 | 0.645 | 2.202 | 0.033 |
| C8 | -0.412 | -0.345 | -1.042 | -0.010 | 0.001 | -0.029 | 3.078 | 0.644 | 3.578 | 0.067 |
| C9 | 0.842 | 0.183 | -1.428 | 0.092 | -0.099 | 0.038 | -10.104 | -3.168 | -7.563 | 0.452 |
| C10 | 0.695 | 0.486 | -2.776 | -0.230 | 0.020 | 0.060 | 8.899 | 3.389 | -2.299 | 1.058 |
| C11 | -0.116 | 0.042 | -3.788 | -0.090 | 0.027 | -0.048 | 3.994 | 1.853 | 1.197 | 0.183 |
| C12 | -1.047 | -0.596 | -3.169 | 0.121 | 0.031 | 0.101 | -8.528 | -3.221 | -9.606 | 1.051 |
| C13 | -1.349 | -0.681 | -1.933 | 0.014 | 0.125 | -0.024 | -2.903 | -2.099 | 5.369 | 0.216 |
| C14 | -0.955 | 0.311 | 2.592 | -0.039 | -0.018 | 0.071 | 0.269 | 3.499 | -3.315 | 0.154 |
| F15 | -1.706 | 1.475 | 2.567 | 0.033 | 0.058 | 0.047 | -0.064 | -1.070 | 0.252 | 0.026 |
| H16 | 2.030 | -0.239 | 3.777 | -0.049 | 0.061 | 0.030 | -1.562 | -0.092 | -1.114 | -0.019 |
| H17 | 0.096 | 1.347 | 0.749 | -0.034 | 0.110 | -0.141 | 0.278 | -2.719 | 2.301 | 0.316 |
| H18 | 1.409 | 0.516 | -0.801 | -0.118 | -0.066 | -0.022 | 6.962 | 3.507 | 6.328 | 0.596 |
| H19 | 1.742 | 1.058 | -3.257 | -0.082 | 0.108 | -0.066 | -2.795 | -1.297 | 1.494 | 0.005 |
| H20 | 0.198 | 0.111 | -4.796 | 0.076 | -0.045 | 0.005 | -0.451 | 0.146 | -0.696 | 0.022 |
| H21 | -1.989 | -0.909 | -4.080 | -0.074 | 0.076 | -0.115 | 2.364 | 0.240 | 2.993 | 0.250 |
| H22 | -2.240 | -1.172 | -1.532 | 0.006 | 0.122 | -0.009 | 0.185 | 0.304 | -0.436 | -0.021 |
| H23 | -1.468 | -0.556 | 2.550 | 0.053 | 0.018 | -0.074 | -2.550 | -2.613 | -0.204 | 0.084 |

Sum of the work: 8.208 eV. Energy above the relaxed shape: 7.996 eV

## CS/C=C\c1cccs1

| atom | x (Å) | y (Å) | z (Å) | dx (Å) | dy (Å) | dz (Å) | Fx (eV/Å) | Fy (eV/Å) | Fz (eV/Å) | work (eV) |
| --- | --- | --- | --- | --- | --- | --- | --- | --- | --- | --- |
| C1 | -0.414 | 2.968 | 2.017 | -0.035 | 0.009 | -0.003 | 0.209 | 2.614 | -1.018 | -0.010 |
| S2 | -0.635 | 1.451 | 1.185 | 0.021 | 0.054 | 0.018 | -0.557 | -1.705 | -1.278 | 0.063 |
| C3 | 0.889 | 1.270 | 0.247 | 0.006 | 0.036 | -0.122 | -1.489 | 4.419 | 4.418 | 0.194 |
| C4 | 1.268 | 0.268 | -0.444 | 0.002 | 0.044 | -0.011 | 1.550 | -3.861 | -2.776 | 0.068 |
| C5 | 0.498 | -0.947 | -0.799 | -0.007 | -0.001 | 0.019 | -0.057 | -0.145 | 0.076 | -0.001 |
| C6 | -0.761 | -1.390 | -0.433 | 0.006 | -0.029 | 0.053 | -0.734 | 0.016 | -0.423 | 0.014 |
| C7 | -1.145 | -2.638 | -1.125 | -0.018 | -0.052 | -0.025 | 0.499 | 1.967 | 1.157 | 0.070 |
| C8 | -0.172 | -3.098 | -1.950 | -0.038 | -0.002 | -0.061 | 0.441 | 2.771 | 1.947 | 0.071 |
| S9 | 1.232 | -2.101 | -1.887 | -0.011 | -0.017 | 0.002 | -0.217 | 0.377 | 0.042 | 0.002 |
| H10 | -0.142 | 3.806 | 1.253 | 0.056 | 0.046 | -0.056 | -0.551 | -1.304 | 1.500 | 0.087 |
| H11 | 0.370 | 2.848 | 2.723 | -0.082 | -0.027 | 0.007 | 0.800 | 0.209 | 0.610 | 0.033 |
| H12 | -1.316 | 3.267 | 2.596 | -0.028 | 0.093 | 0.021 | 0.447 | -0.427 | -0.746 | 0.034 |
| H13 | 1.547 | 2.087 | 0.625 | -0.030 | 0.045 | 0.068 | -0.130 | -0.765 | -0.993 | 0.049 |
| H14 | 2.309 | 0.283 | -0.820 | 0.043 | -0.013 | 0.024 | -0.705 | 0.002 | 0.150 | 0.013 |
| H15 | -1.450 | -0.788 | 0.226 | -0.029 | 0.024 | 0.055 | 0.881 | -0.974 | -0.839 | 0.048 |
| H16 | -2.097 | -3.077 | -0.934 | -0.015 | -0.007 | 0.027 | -0.354 | -0.423 | -0.116 | -0.003 |
| H17 | -0.093 | -3.973 | -2.436 | 0.049 | 0.031 | 0.029 | -0.033 | -2.773 | -1.710 | 0.069 |

Sum of the work: 0.802 eV. Energy above the relaxed shape: 0.799 eV